**Computed electron affinities of radicals (gas phase, 298.15 K, ±2 kJ/mol)**

| radical | anion | electron affinity (kJ/mol) |
| --- | --- | --- |
| [C]#CC1CN(O)CCO1 | [C-]#CC1CN(O)CCO1 | 337 |
| C#CC1CN([O])CCO1 | C#CC1CN([O-])CCO1 | 90 |